Conformers (calculated, gas phase, atoms numbered as in the SMILES, hydrogens last, from a machine-learned potential, ±0.004 eV)

CC(=O)CN[C@@H](N)[C@@]1(C(F)(F)F)C[C@@H](F)CCCS1:

{"conformer": "1", "shape": "C1-C2-C4-N5 -162°; C2-C4-N5-C6 -155°; C4-N5-C6-N7 66°; N5-C6-N7-H27 43°; N5-C6-C8-C9 48°", "energy_above_the_lowest_ev": 0.000}
{"conformer": "2", "shape": "C1-C2-C4-N5 161°; C2-C4-N5-C6 -86°; C4-N5-C6-N7 51°; N5-C6-N7-H27 -179°; N5-C6-C8-C9 -72°", "energy_above_the_lowest_ev": 0.018}
{"conformer": "3", "shape": "C1-C2-C4-N5 -165°; C2-C4-N5-C6 -154°; C4-N5-C6-N7 71°; N5-C6-N7-H27 -169°; N5-C6-C8-C9 179°", "energy_above_the_lowest_ev": 0.025}
{"conformer": "4", "shape": "C1-C2-C4-N5 -168°; C2-C4-N5-C6 76°; C4-N5-C6-N7 -20°; N5-C6-N7-H27 163°; N5-C6-C8-C9 -66°", "energy_above_the_lowest_ev": 0.113}
{"conformer": "5", "shape": "C1-C2-C4-N5 172°; C2-C4-N5-C6 -63°; C4-N5-C6-N7 121°; N5-C6-N7-H27 -67°; N5-C6-C8-C9 166°", "energy_above_the_lowest_ev": 0.127}

CC(=O)CN[C@@H](N)[C@]1(C(F)(F)F)C[C@@H](F)CCCS1:

{"conformer": "1", "shape": "C1-C2-C4-N5 179°; C2-C4-N5-C6 -63°; C4-N5-C6-N7 107°; N5-C6-N7-H27 62°; N5-C6-C8-C9 -76°; hydrogen bond N7-H···O3 2.20 Å", "energy_above_the_lowest_ev": 0.000}
{"conformer": "2", "shape": "C1-C2-C4-N5 159°; C2-C4-N5-C6 -89°; C4-N5-C6-N7 53°; N5-C6-N7-H27 67°; N5-C6-C8-C9 -177°", "energy_above_the_lowest_ev": 0.031}
{"conformer": "3", "shape": "C1-C2-C4-N5 -167°; C2-C4-N5-C6 -144°; C4-N5-C6-N7 137°; N5-C6-N7-H27 179°; N5-C6-C8-C9 159°; hydrogen bond N5-H···O3 2.14 Å", "energy_above_the_lowest_ev": 0.039}
{"conformer": "4", "shape": "C1-C2-C4-N5 -163°; C2-C4-N5-C6 -159°; C4-N5-C6-N7 68°; N5-C6-N7-H27 61°; N5-C6-C8-C9 173°", "energy_above_the_lowest_ev": 0.061}
{"conformer": "5", "shape": "C1-C2-C4-N5 34°; C2-C4-N5-C6 -173°; C4-N5-C6-N7 75°; N5-C6-N7-H27 -75°; N5-C6-C8-C9 -53°", "energy_above_the_lowest_ev": 0.151}

CC(=O)CN[C@@H](N)[C@]1(C(F)(F)F)C[C@H](F)CCCS1:

{"conformer": "1", "shape": "C1-C2-C4-N5 -172°; C2-C4-N5-C6 76°; C4-N5-C6-N7 65°; N5-C6-N7-H27 -178°; N5-C6-C8-C9 69°", "energy_above_the_lowest_ev": 0.000}
{"conformer": "2", "shape": "C1-C2-C4-N5 175°; C2-C4-N5-C6 -64°; C4-N5-C6-N7 108°; N5-C6-N7-H27 -177°; N5-C6-C8-C9 -70°; hydrogen bond N7-H···O3 2.14 Å", "energy_above_the_lowest_ev": 0.023}
{"conformer": "3", "shape": "C1-C2-C4-N5 -53°; C2-C4-N5-C6 -67°; C4-N5-C6-N7 66°; N5-C6-N7-H27 -160°; N5-C6-C8-C9 -177°", "energy_above_the_lowest_ev": 0.026}
{"conformer": "4", "shape": "C1-C2-C4-N5 166°; C2-C4-N5-C6 155°; C4-N5-C6-N7 74°; N5-C6-N7-H27 11°; N5-C6-C8-C9 66°", "energy_above_the_lowest_ev": 0.033}
{"conformer": "5", "shape": "C1-C2-C4-N5 -173°; C2-C4-N5-C6 66°; C4-N5-C6-N7 63°; N5-C6-N7-H27 -169°; N5-C6-C8-C9 -55°", "energy_above_the_lowest_ev": 0.036}

CC(=O)CNCOc1snnc1NC(C)=O:

{"conformer": "1", "shape": "C1-C2-C4-N5 178°; C2-C4-N5-C6 -128°; C4-N5-C6-O7 54°; N5-C6-O7-C8 65°; C6-O7-C8-S9 21°; hydrogen bond N5-H···O3 2.10 Å", "energy_above_the_lowest_ev": 0.000}
{"conformer": "2", "shape": "C1-C2-C4-N5 174°; C2-C4-N5-C6 -65°; C4-N5-C6-O7 -57°; N5-C6-O7-C8 158°; C6-O7-C8-S9 24°", "energy_above_the_lowest_ev": 0.142}
{"conformer": "3", "shape": "C1-C2-C4-N5 33°; C2-C4-N5-C6 -167°; C4-N5-C6-O7 -60°; N5-C6-O7-C8 -135°; C6-O7-C8-S9 -67°; hydrogen bond N5-H···O16 2.10 Å", "energy_above_the_lowest_ev": 0.187}
{"conformer": "4", "shape": "C1-C2-C4-N5 -168°; C2-C4-N5-C6 -158°; C4-N5-C6-O7 56°; N5-C6-O7-C8 68°; C6-O7-C8-S9 8°", "energy_above_the_lowest_ev": 0.216}
{"conformer": "5", "shape": "C1-C2-C4-N5 176°; C2-C4-N5-C6 70°; C4-N5-C6-O7 56°; N5-C6-O7-C8 67°; C6-O7-C8-S9 17°", "energy_above_the_lowest_ev": 0.293}

CC(=O)CNCc1nnon1:

{"conformer": "1", "shape": "C1-C2-C4-N5 168°; C2-C4-N5-C6 -86°; C4-N5-C6-C7 58°; N5-C6-C7-N8 86°", "energy_above_the_lowest_ev": 0.000}
{"conformer": "2", "shape": "C1-C2-C4-N5 -170°; C2-C4-N5-C6 71°; C4-N5-C6-C7 78°; N5-C6-C7-N8 79°", "energy_above_the_lowest_ev": 0.034}
{"conformer": "3", "shape": "C1-C2-C4-N5 165°; C2-C4-N5-C6 156°; C4-N5-C6-C7 -64°; N5-C6-C7-N8 -78°", "energy_above_the_lowest_ev": 0.039}
{"conformer": "4", "shape": "C1-C2-C4-N5 -172°; C2-C4-N5-C6 69°; C4-N5-C6-C7 177°; N5-C6-C7-N8 54°", "energy_above_the_lowest_ev": 0.066}
{"conformer": "5", "shape": "C1-C2-C4-N5 164°; C2-C4-N5-C6 154°; C4-N5-C6-C7 74°; N5-C6-C7-N8 77°", "energy_above_the_lowest_ev": 0.071}